# Deprotonation enthalpies, calculated (isolated molecules, 298.15 K, machine-learned potential, ±0.5 kcal/mol)

## CCCOC(=O)NCO

ion formed: atom | deprotonation enthalpy (kcal/mol)
CCCOC(=O)[N-]CO: N | 354.5
CCCOC(=O)NC[O-]: O | 364.5

## CCCOC(=O)NCOC

CCCOC(=O)[N-]COC: N | 356.8

## CCCOC(=O)NCS

CCCOC(=O)NC[S-]: S | 344.4
CCCOC(=O)[N-]CS: N | 352.1

## CCCOC(=O)NCc1ccccc1

CCCOC(=O)[N-]Cc1ccccc1: N | 356.2

## CCNC(=O)OC

CC[N-]C(=O)OC: N | 361.1

## CCNC(=O)OCC

CC[N-]C(=O)OCC: N | 361.0